Isomers, calculated (gas phase, 298.15 K):

C8H14O2 (±0.8 kJ/mol):

isomer: relative enthalpy (kJ/mol)
CC(=O)/C=C(\O)C(C)(C)C: 0.0
CC(=O)/C=C(/O)C(C)(C)C: 63.0

C16H26N2O3 (±1.3 kJ/mol):

CO[C@]1(CO)C[C@@]2(C#N)NC[C@H](C)[C@@]23CCC[C@H]3C[C@H]1O: 0.0
CO[C@]1(CO)C[C@]2(C#N)NC[C@@H](C)[C@]23CCC[C@@H]3C[C@H]1O: 1.9
CO[C@]1(CO)C[C@]2(C#N)NC[C@H](C)[C@]23CCC[C@H]3C[C@H]1O: 72.1
CO[C@]1(CO)C[C@]2(C#N)NC[C@@H](C)[C@]23CCC[C@H]3C[C@@H]1O: 72.2

C6H7F3O4 (±1 kJ/mol):

CO[C@H]1C(=O)OC[C@@H]1OC(F)(F)F: 0.0
CO[C@H]1C(=O)OC[C@H]1OC(F)(F)F: 7.0

C18H23FN2O2 (±1.4 kJ/mol):

C#C[C@H]1O[C@H](Cc2ccccc2)C[C@H]2CC[C@@H](NO)N[C@H](F)[C@H]21: 0.0
C#C[C@H]1O[C@H](Cc2ccccc2)C[C@@H]2CC[C@H](NO)N[C@@H](F)[C@@H]21: 0.5
C#C[C@H]1O[C@H](Cc2ccccc2)C[C@H]2CC[C@H](NO)N[C@H](F)[C@H]21: 5.7
C#C[C@H]1O[C@H](Cc2ccccc2)C[C@H]2CC[C@H](NO)N[C@@H](F)[C@H]21: 5.8

C7H7NO2 (±0.8 kJ/mol):

C#C/N=C/C=C/OC(C)=O: 0.0
C#C/N=C/C=C\OC(C)=O: 2.4
C#C/N=C\C=C\OC(C)=O: 2.5
C#C/N=C\C=C/OC(C)=O: 5.0

C10H9NO3 (±3 kJ/mol):

C=C[C@H](OC(=O)CC#N)c1ccco1: 0.0
C=C[C@H](C#N)OC(=O)Cc1ccco1: 9.1
C=C(O)/C=C/c1ccc([N+](=O)[O-])cc1: 185.6
C=C(/C=C/[N+](=O)[O-])Oc1ccccc1: 241.4
O=[N+]([O-])c1ccc(C#CCCO)cc1: 272.1

C9H14ClNO2 (±1 kJ/mol):

O=C[C@H]1C[C@H]2CCC[C@@]2(Cl)NCO1: 0.0
O=C[C@H]1C[C@@H]2CCC[C@@]2(Cl)NCO1: 5.0
O=C[C@H]1C[C@H]2CCC[C@]2(Cl)NCO1: 9.8
O=C[C@H]1C[C@@H]2CCC[C@]2(Cl)NCO1: 10.0

C18H21N3O (±1.3 kJ/mol):

C(=N\[C@H]1CCC[C@H]2COCC[C@H]21)/c1cncc2ncccc12: 0.0
C(=N\[C@H]1CCC[C@H]2COCC[C@@H]21)/c1cncc2ncccc12: 0.1
C(=N/[C@H]1CCC[C@H]2COCC[C@@H]21)/c1cncc2ncccc12: 13.9
C(=N/[C@H]1CCC[C@H]2COCC[C@H]21)/c1cncc2ncccc12: 26.6